**Heats of reaction (calculated, isolated molecules, 298.15 K, ±2 to 6 kJ/mol)**

{"reaction": "NC(Cl)C1(C=NO)CCNC(Cl)O1 + hydrogen chloride, Cl = NC(Cl)C1(C=NO)CCNCO1 + chlorine, ClCl", "type": "reverse of the chlorination of a saturated carbon", "reaction_enthalpy_kj_per_mol": 128.3}
{"reaction": "CC1(C=NO)CCNCO1 + NCCl = NC(Cl)C1(C=NO)CCNCO1 + methane, C", "type": "reverse of the exchange of groups with methane", "reaction_enthalpy_kj_per_mol": -26.2}
{"reaction": "C=NO + CC1(C(N)Cl)CCNCO1 = NC(Cl)C1(C=NO)CCNCO1 + methane, C", "type": "reverse of the exchange of groups with methane", "reaction_enthalpy_kj_per_mol": -23.8}
{"reaction": "NC(Cl)(Cl)C1(C=NO)CCNCO1 + hydrogen chloride, Cl = NC(Cl)C1(C=NO)CCNCO1 + chlorine, ClCl", "type": "reverse of the chlorination of a saturated carbon", "reaction_enthalpy_kj_per_mol": 96.2}
{"reaction": "NC(Cl)C1(CNO)CCNCO1 = NC(Cl)C1(C=NO)CCNCO1 + hydrogen, [H][H]", "type": "reverse of the hydrogenation of the C=N bond", "reaction_enthalpy_kj_per_mol": 51.1}
{"reaction": "NC(O)C1(C=NO)CCNCO1 + hydrogen chloride, Cl = NC(Cl)C1(C=NO)CCNCO1 + water, O", "type": "reverse of the exchange of chlorine for hydroxyl", "reaction_enthalpy_kj_per_mol": -5.5}
{"reaction": "CCC(CC#N)CCO = N#CC1CCC1CCO + hydrogen, [H][H]", "type": "reverse of the opening of the four-membered ring with hydrogen", "reaction_enthalpy_kj_per_mol": 131.1}
{"reaction": "N#CC1CCC1(Cl)CCO + hydrogen chloride, Cl = N#CC1CCC1CCO + chlorine, ClCl", "type": "reverse of the chlorination of a saturated carbon", "reaction_enthalpy_kj_per_mol": 129.5}
{"reaction": "hydrogen cyanide, C#N + CC1CCC1CCO = N#CC1CCC1CCO + methane, C", "type": "reverse of the exchange of groups with methane", "reaction_enthalpy_kj_per_mol": -47.4}
{"reaction": "CC(C#N)C(C)CCO = N#CC1CCC1CCO + hydrogen, [H][H]", "type": "reverse of the opening of the four-membered ring with hydrogen", "reaction_enthalpy_kj_per_mol": 137.9}
{"reaction": "N#CC1CCC1CC=O + hydrogen, [H][H] = N#CC1CCC1CCO", "type": "reverse of the loss of hydrogen from the alcohol", "reaction_enthalpy_kj_per_mol": -72.8}
{"reaction": "NC(=O)C1CCC1CCO = N#CC1CCC1CCO + water, O", "type": "reverse of the addition of water to the C≡N bond", "reaction_enthalpy_kj_per_mol": 83.7}
{"reaction": "N#CC1C(Cl)CC1CCO + hydrogen chloride, Cl = N#CC1CCC1CCO + chlorine, ClCl", "type": "reverse of the chlorination of a saturated carbon", "reaction_enthalpy_kj_per_mol": 127.0}
{"reaction": "C=CC1CCC1C#N + water, O = N#CC1CCC1CCO", "type": "reverse of the loss of water", "reaction_enthalpy_kj_per_mol": -40.4}
{"reaction": "CCCCSCBr = BrCSCC1CC1 + hydrogen, [H][H]", "type": "reverse of the opening of the three-membered ring with hydrogen", "reaction_enthalpy_kj_per_mol": 147.3}
{"reaction": "ClC1CC1CSCBr + hydrogen chloride, Cl = BrCSCC1CC1 + chlorine, ClCl", "type": "reverse of the chlorination of a saturated carbon", "reaction_enthalpy_kj_per_mol": 113.7}
{"reaction": "ClC1(CSCBr)CC1 + hydrogen chloride, Cl = BrCSCC1CC1 + chlorine, ClCl", "type": "reverse of the chlorination of a saturated carbon", "reaction_enthalpy_kj_per_mol": 121.3}
{"reaction": "ClCSCC1CC1 + hydrogen bromide, Br = BrCSCC1CC1 + hydrogen chloride, Cl", "type": "reverse of the exchange of bromine for chlorine", "reaction_enthalpy_kj_per_mol": -10.8}
{"reaction": "CC(C)CSCBr = BrCSCC1CC1 + hydrogen, [H][H]", "type": "reverse of the opening of the three-membered ring with hydrogen", "reaction_enthalpy_kj_per_mol": 155.0}
{"reaction": "NCSCC1CC1 + hydrogen bromide, Br = BrCSCC1CC1 + ammonia, N", "type": "reverse of the exchange of bromine for amino", "reaction_enthalpy_kj_per_mol": -17.3}
{"reaction": "methylcyclopropane, CC1CC1 + CSCBr = BrCSCC1CC1 + methane, C", "type": "reverse of the exchange of groups with methane", "reaction_enthalpy_kj_per_mol": -19.2}
{"reaction": "O=S(CBr)CC1CC1 + water, O = BrCSCC1CC1 + hydrogen peroxide, OO", "type": "reverse of the oxidation of the sulfur atom with hydrogen peroxide", "reaction_enthalpy_kj_per_mol": 208.4}
{"reaction": "CCCc1cccc(Cc2ccc(C)cc2)c1 = Cc1ccc(Cc2cccc(C3CC3)c2)cc1 + hydrogen, [H][H]", "type": "reverse of the opening of the three-membered ring with hydrogen", "reaction_enthalpy_kj_per_mol": 149.0}
{"reaction": "Cc1ccc(Cc2cccc(C3(Cl)CC3)c2)cc1 + hydrogen chloride, Cl = Cc1ccc(Cc2cccc(C3CC3)c2)cc1 + chlorine, ClCl", "type": "reverse of the chlorination of a saturated carbon", "reaction_enthalpy_kj_per_mol": 118.9}
{"reaction": "Cc1ccc(C)cc1 + Cc1cccc(C2CC2)c1 = Cc1ccc(Cc2cccc(C3CC3)c2)cc1 + methane, C", "type": "reverse of the exchange of groups with methane", "reaction_enthalpy_kj_per_mol": -12.5}
{"reaction": "Cc1ccc(Cc2cccc(C3CC3)c2)c([N+](=O)[O-])c1 + water, O = Cc1ccc(Cc2cccc(C3CC3)c2)cc1 + nitric acid, O[N+](=O)[O-]", "type": "reverse of the nitration of the aromatic ring with nitric acid", "reaction_enthalpy_kj_per_mol": 119.2}
{"reaction": "Cc1ccc(Cc2cc(C3CC3)ccc2[N+](=O)[O-])cc1 + water, O = Cc1ccc(Cc2cccc(C3CC3)c2)cc1 + nitric acid, O[N+](=O)[O-]", "type": "reverse of the nitration of the aromatic ring with nitric acid", "reaction_enthalpy_kj_per_mol": 121.9}
{"reaction": "Cc1ccc(Cc2cccc(C(C)C)c2)cc1 = Cc1ccc(Cc2cccc(C3CC3)c2)cc1 + hydrogen, [H][H]", "type": "reverse of the opening of the three-membered ring with hydrogen", "reaction_enthalpy_kj_per_mol": 152.8}
{"reaction": "ClCc1ccc(Cc2cccc(C3CC3)c2)cc1 + hydrogen chloride, Cl = Cc1ccc(Cc2cccc(C3CC3)c2)cc1 + chlorine, ClCl", "type": "reverse of the chlorination of a saturated carbon", "reaction_enthalpy_kj_per_mol": 111.0}
{"reaction": "Cc1ccc(Cc2cccc(C3CC3)c2)cc1Cl + hydrogen chloride, Cl = Cc1ccc(Cc2cccc(C3CC3)c2)cc1 + chlorine, ClCl", "type": "reverse of the chlorination of the aromatic ring", "reaction_enthalpy_kj_per_mol": 123.6}
{"reaction": "methyl formate, COC=O + Cc1cc(Cc2ccccc2)no1 = COC(=O)c1cc(Cc2ccccc2)no1 + methane, C", "type": "reverse of the exchange of groups with methane", "reaction_enthalpy_kj_per_mol": -12.1}
{"reaction": "O=C(OCCl)c1cc(Cc2ccccc2)no1 + hydrogen chloride, Cl = COC(=O)c1cc(Cc2ccccc2)no1 + chlorine, ClCl", "type": "reverse of the chlorination of a saturated carbon", "reaction_enthalpy_kj_per_mol": 114.5}
{"reaction": "COC(=O)c1cc(Cc2cccc(Cl)c2)no1 + hydrogen chloride, Cl = COC(=O)c1cc(Cc2ccccc2)no1 + chlorine, ClCl", "type": "reverse of the chlorination of the aromatic ring", "reaction_enthalpy_kj_per_mol": 122.5}
{"reaction": "methanol, CO + O=C(O)c1cc(Cc2ccccc2)no1 = COC(=O)c1cc(Cc2ccccc2)no1 + water, O", "type": "reverse of the hydrolysis of the C(=O)-O bond", "reaction_enthalpy_kj_per_mol": -22.9}
{"reaction": "COC(=O)c1cc(Cc2ccc([N+](=O)[O-])cc2)no1 + water, O = COC(=O)c1cc(Cc2ccccc2)no1 + nitric acid, O[N+](=O)[O-]", "type": "reverse of the nitration of the aromatic ring with nitric acid", "reaction_enthalpy_kj_per_mol": 126.5}
{"reaction": "COC(=O)c1cc(C(Cl)c2ccccc2)no1 + hydrogen chloride, Cl = COC(=O)c1cc(Cc2ccccc2)no1 + chlorine, ClCl", "type": "reverse of the chlorination of a saturated carbon", "reaction_enthalpy_kj_per_mol": 109.8}
{"reaction": "COC(=O)c1cc(Cc2ccc(Cl)cc2)no1 + hydrogen chloride, Cl = COC(=O)c1cc(Cc2ccccc2)no1 + chlorine, ClCl", "type": "reverse of the chlorination of the aromatic ring", "reaction_enthalpy_kj_per_mol": 122.2}
{"reaction": "COC(=O)c1cc(C)no1 + toluene, Cc1ccccc1 = COC(=O)c1cc(Cc2ccccc2)no1 + methane, C", "type": "reverse of the exchange of groups with methane", "reaction_enthalpy_kj_per_mol": -11.5}
{"reaction": "CCN1C(C(=O)Oc2cc3c(Cl)cccc3c([N+](=O)[O-])c2C)C1C(C)(C)C + water, O = CCN1C(C(=O)Oc2cc3c(Cl)cccc3cc2C)C1C(C)(C)C + nitric acid, O[N+](=O)[O-]", "type": "reverse of the nitration of the aromatic ring with nitric acid", "reaction_enthalpy_kj_per_mol": 102.8}
{"reaction": "ethane, CC + CCN1C(C(=O)Oc2cc3c(Cl)cccc3cc2C)C1C(C)C = CCN1C(C(=O)Oc2cc3c(Cl)cccc3cc2C)C1C(C)(C)C + methane, C", "type": "reverse of the exchange of groups with methane", "reaction_enthalpy_kj_per_mol": -21.4}
{"reaction": "Cc1cc2cccc(Cl)c2cc1OC(=O)C1C(C(C)(C)C)N1CCCl + hydrogen chloride, Cl = CCN1C(C(=O)Oc2cc3c(Cl)cccc3cc2C)C1C(C)(C)C + chlorine, ClCl", "type": "reverse of the chlorination of a saturated carbon", "reaction_enthalpy_kj_per_mol": 114.8}
{"reaction": "CCN1C(C(=O)Oc2cc3c(Cl)cccc3cc2CCl)C1C(C)(C)C + hydrogen chloride, Cl = CCN1C(C(=O)Oc2cc3c(Cl)cccc3cc2C)C1C(C)(C)C + chlorine, ClCl", "type": "reverse of the chlorination of a saturated carbon", "reaction_enthalpy_kj_per_mol": 108.2}
{"reaction": "CCN1C(C(=O)Oc2cc3c(Cl)ccc(Cl)c3cc2C)C1C(C)(C)C + hydrogen chloride, Cl = CCN1C(C(=O)Oc2cc3c(Cl)cccc3cc2C)C1C(C)(C)C + chlorine, ClCl", "type": "reverse of the chlorination of the aromatic ring", "reaction_enthalpy_kj_per_mol": 120.9}
{"reaction": "CCN1C(C(=O)Oc2cc3c(Cl)c([N+](=O)[O-])ccc3cc2C)C1C(C)(C)C + water, O = CCN1C(C(=O)Oc2cc3c(Cl)cccc3cc2C)C1C(C)(C)C + nitric acid, O[N+](=O)[O-]", "type": "reverse of the nitration of the aromatic ring with nitric acid", "reaction_enthalpy_kj_per_mol": 95.5}
{"reaction": "isobutane, CC(C)C + CCN1C(C)C1C(=O)Oc1cc2c(Cl)cccc2cc1C = CCN1C(C(=O)Oc2cc3c(Cl)cccc3cc2C)C1C(C)(C)C + methane, C", "type": "reverse of the exchange of groups with methane", "reaction_enthalpy_kj_per_mol": -23.7}
{"reaction": "CCN1C(C(=O)Oc2cc3c(Cl)c(Cl)ccc3cc2C)C1C(C)(C)C + hydrogen chloride, Cl = CCN1C(C(=O)Oc2cc3c(Cl)cccc3cc2C)C1C(C)(C)C + chlorine, ClCl", "type": "reverse of the chlorination of the aromatic ring", "reaction_enthalpy_kj_per_mol": 113.2}
{"reaction": "C1CCCNCCC1 = C1CC2CC2CCN1 + hydrogen, [H][H]", "type": "reverse of the opening of the three-membered ring with hydrogen", "reaction_enthalpy_kj_per_mol": 119.5}
{"reaction": "CC1CCCNCC1 = C1CC2CC2CCN1 + hydrogen, [H][H]", "type": "reverse of the opening of the three-membered ring with hydrogen", "reaction_enthalpy_kj_per_mol": 144.4}
{"reaction": "ClC12CCNCCC1C2 + hydrogen chloride, Cl = C1CC2CC2CCN1 + chlorine, ClCl", "type": "reverse of the chlorination of a saturated carbon", "reaction_enthalpy_kj_per_mol": 126.2}
{"reaction": "ClC1CC2CC2CCN1 + hydrogen chloride, Cl = C1CC2CC2CCN1 + chlorine, ClCl", "type": "reverse of the chlorination of a saturated carbon", "reaction_enthalpy_kj_per_mol": 155.1}
{"reaction": "CC(CCl)c1nc([N+](=O)[O-])co1 + hydrogen chloride, Cl = CC(C)c1nc([N+](=O)[O-])co1 + chlorine, ClCl", "type": "reverse of the chlorination of a saturated carbon", "reaction_enthalpy_kj_per_mol": 115.5}
{"reaction": "CC(C)c1nc([N+](=O)[O-])c(Cl)o1 + hydrogen chloride, Cl = CC(C)c1nc([N+](=O)[O-])co1 + chlorine, ClCl", "type": "reverse of the chlorination of the aromatic ring", "reaction_enthalpy_kj_per_mol": 98.6}
{"reaction": "CC(C)c1nc(N)co1 + 2 water, O = CC(C)c1nc([N+](=O)[O-])co1 + 3 hydrogen, [H][H]", "type": "reverse of the reduction of the nitro group with hydrogen", "reaction_enthalpy_kj_per_mol": 476.5}
{"reaction": "CC(C)(Cl)c1nc([N+](=O)[O-])co1 + hydrogen chloride, Cl = CC(C)c1nc([N+](=O)[O-])co1 + chlorine, ClCl", "type": "reverse of the chlorination of a saturated carbon", "reaction_enthalpy_kj_per_mol": 121.9}
{"reaction": "ethane, CC + CCc1nc([N+](=O)[O-])co1 = CC(C)c1nc([N+](=O)[O-])co1 + methane, C", "type": "reverse of the exchange of groups with methane", "reaction_enthalpy_kj_per_mol": -15.5}
{"reaction": "CC(C)c1nc([N+](=O)[O-])c([N+](=O)[O-])o1 + water, O = CC(C)c1nc([N+](=O)[O-])co1 + nitric acid, O[N+](=O)[O-]", "type": "reverse of the nitration of the aromatic ring with nitric acid", "reaction_enthalpy_kj_per_mol": 60.8}
{"reaction": "C[Si](C)(C)c1cc(Cl)c(C(=O)O)[nH]1 + hydrogen chloride, Cl = C[Si](C)(C)c1ccc(C(=O)O)[nH]1 + chlorine, ClCl", "type": "reverse of the chlorination of the aromatic ring", "reaction_enthalpy_kj_per_mol": 107.7}
{"reaction": "Cc1ccc([Si](C)(C)C)[nH]1 + formic acid, O=CO = C[Si](C)(C)c1ccc(C(=O)O)[nH]1 + methane, C", "type": "reverse of the exchange of groups with methane", "reaction_enthalpy_kj_per_mol": -54.3}
{"reaction": "COC(=O)c1ccc([Si](C)(C)C)[nH]1 + water, O = C[Si](C)(C)c1ccc(C(=O)O)[nH]1 + methanol, CO", "type": "reverse of the esterification with methanol", "reaction_enthalpy_kj_per_mol": 20.0}
{"reaction": "C[Si](C)(C)c1[nH]c(C(=O)O)cc1Cl + hydrogen chloride, Cl = C[Si](C)(C)c1ccc(C(=O)O)[nH]1 + chlorine, ClCl", "type": "reverse of the chlorination of the aromatic ring", "reaction_enthalpy_kj_per_mol": 119.7}
{"reaction": "C[Si](C)(C)c1[nH]c(C(=O)O)cc1[N+](=O)[O-] + water, O = C[Si](C)(C)c1ccc(C(=O)O)[nH]1 + nitric acid, O[N+](=O)[O-]", "type": "reverse of the nitration of the aromatic ring with nitric acid", "reaction_enthalpy_kj_per_mol": 136.4}
{"reaction": "C[Si](C)(C)c1ccc[nH]1 + carbon dioxide, O=C=O = C[Si](C)(C)c1ccc(C(=O)O)[nH]1", "type": "reverse of the loss of carbon dioxide", "reaction_enthalpy_kj_per_mol": 0.6}
{"reaction": "CNC(=O)c1ccc([Si](C)(C)C)[nH]1 + water, O = C[Si](C)(C)c1ccc(C(=O)O)[nH]1 + methylamine, CN", "type": "reverse of the condensation of the acid with methylamine", "reaction_enthalpy_kj_per_mol": 28.4}
{"reaction": "C[Si](C)(CCl)c1ccc(C(=O)O)[nH]1 + hydrogen chloride, Cl = C[Si](C)(C)c1ccc(C(=O)O)[nH]1 + chlorine, ClCl", "type": "reverse of the chlorination of a saturated carbon", "reaction_enthalpy_kj_per_mol": 110.6}
{"reaction": "CCCc1ccccn1 + Cc1c[nH]cn1 = c1ccc(CCCc2c[nH]cn2)nc1 + methane, C", "type": "reverse of the exchange of groups with methane", "reaction_enthalpy_kj_per_mol": -17.0}
{"reaction": "ClC(Cc1ccccn1)Cc1c[nH]cn1 + hydrogen chloride, Cl = c1ccc(CCCc2c[nH]cn2)nc1 + chlorine, ClCl", "type": "reverse of the chlorination of a saturated carbon", "reaction_enthalpy_kj_per_mol": 135.3}
{"reaction": "Clc1cccnc1CCCc1c[nH]cn1 + hydrogen chloride, Cl = c1ccc(CCCc2c[nH]cn2)nc1 + chlorine, ClCl", "type": "reverse of the chlorination of the aromatic ring", "reaction_enthalpy_kj_per_mol": 119.0}
{"reaction": "Clc1[nH]cnc1CCCc1ccccn1 + hydrogen chloride, Cl = c1ccc(CCCc2c[nH]cn2)nc1 + chlorine, ClCl", "type": "reverse of the chlorination of the aromatic ring", "reaction_enthalpy_kj_per_mol": 112.3}
{"reaction": "ClC(CCc1ccccn1)c1c[nH]cn1 + hydrogen chloride, Cl = c1ccc(CCCc2c[nH]cn2)nc1 + chlorine, ClCl", "type": "reverse of the chlorination of a saturated carbon", "reaction_enthalpy_kj_per_mol": 124.1}
{"reaction": "O=[N+]([O-])c1cccnc1CCCc1c[nH]cn1 + water, O = c1ccc(CCCc2c[nH]cn2)nc1 + nitric acid, O[N+](=O)[O-]", "type": "reverse of the nitration of the aromatic ring with nitric acid", "reaction_enthalpy_kj_per_mol": 115.4}
{"reaction": "O=[N+]([O-])c1[nH]cnc1CCCc1ccccn1 + water, O = c1ccc(CCCc2c[nH]cn2)nc1 + nitric acid, O[N+](=O)[O-]", "type": "reverse of the nitration of the aromatic ring with nitric acid", "reaction_enthalpy_kj_per_mol": 126.5}
{"reaction": "C#Cc1nc(CCl)nn1C + hydrogen chloride, Cl = C#Cc1nc(C)nn1C + chlorine, ClCl", "type": "reverse of the chlorination of a saturated carbon", "reaction_enthalpy_kj_per_mol": 104.5}
{"reaction": "C#Cc1nc(C)nn1CCl + hydrogen chloride, Cl = C#Cc1nc(C)nn1C + chlorine, ClCl", "type": "reverse of the chlorination of a saturated carbon", "reaction_enthalpy_kj_per_mol": 109.7}
{"reaction": "ClCSc1cccc(-c2ccccc2)c1 + hydrogen chloride, Cl = CSc1cccc(-c2ccccc2)c1 + chlorine, ClCl", "type": "reverse of the chlorination of a saturated carbon", "reaction_enthalpy_kj_per_mol": 111.9}
{"reaction": "CSc1cccc(-c2cccc([N+](=O)[O-])c2)c1 + water, O = CSc1cccc(-c2ccccc2)c1 + nitric acid, O[N+](=O)[O-]", "type": "reverse of the nitration of the aromatic ring with nitric acid", "reaction_enthalpy_kj_per_mol": 127.8}
{"reaction": "CSc1ccc(Cl)c(-c2ccccc2)c1 + hydrogen chloride, Cl = CSc1cccc(-c2ccccc2)c1 + chlorine, ClCl", "type": "reverse of the chlorination of the aromatic ring", "reaction_enthalpy_kj_per_mol": 111.1}
{"reaction": "CSc1cccc(-c2ccccc2)c1Cl + hydrogen chloride, Cl = CSc1cccc(-c2ccccc2)c1 + chlorine, ClCl", "type": "reverse of the chlorination of the aromatic ring", "reaction_enthalpy_kj_per_mol": 104.7}
{"reaction": "CSc1cc(-c2ccccc2)ccc1[N+](=O)[O-] + water, O = CSc1cccc(-c2ccccc2)c1 + nitric acid, O[N+](=O)[O-]", "type": "reverse of the nitration of the aromatic ring with nitric acid", "reaction_enthalpy_kj_per_mol": 105.5}
{"reaction": "CS(=O)c1cccc(-c2ccccc2)c1 + water, O = CSc1cccc(-c2ccccc2)c1 + hydrogen peroxide, OO", "type": "reverse of the oxidation of the sulfur atom with hydrogen peroxide", "reaction_enthalpy_kj_per_mol": 212.5}